## Computed conformers (gas phase, atoms numbered as in the SMILES, hydrogens last, ±0.1 kcal/mol)

### CC(C)N1C[C@](OC(F)(F)F)(C(=O)O)[C@H](Cl)[C@H]1S(N)(=O)=O

conformer	shape	relative energy (kcal/mol)
1	C1-C2-N4-C5 -67°; C5-C6-O7-C8 -51°; C6-O7-C8-F9 -42°; C5-C6-C12-O13 -7°; C6-C12-O14-H31 179°	0.00
2	C1-C2-N4-C5 59°; C5-C6-O7-C8 -51°; C6-O7-C8-F9 79°; C5-C6-C12-O13 -5°; C6-C12-O14-H31 179°	1.47
3	C1-C2-N4-C5 -69°; C5-C6-O7-C8 -54°; C6-O7-C8-F9 -40°; C5-C6-C12-O13 174°; C6-C12-O14-H31 -179°	2.26
4	C1-C2-N4-C5 -177°; C5-C6-O7-C8 -57°; C6-O7-C8-F9 78°; C5-C6-C12-O13 177°; C6-C12-O14-H31 -179°	3.27
5	C1-C2-N4-C5 -65°; C5-C6-O7-C8 -171°; C6-O7-C8-F9 -169°; C5-C6-C12-O13 -153°; C6-C12-O14-H31 176°	4.01

### CC(C)N1C[C@](OC(F)(F)F)(C(=O)O)[C@H](Cl)[C@@H]1S(N)(=O)=O

conformer	shape	relative energy (kcal/mol)
1	C1-C2-N4-C5 -59°; C5-C6-O7-C8 -81°; C6-O7-C8-F9 -69°; C5-C6-C12-O13 13°; C6-C12-O14-H31 -179°	0.00
2	C1-C2-N4-C5 -67°; C5-C6-O7-C8 -63°; C6-O7-C8-F9 -151°; C5-C6-C12-O13 -7°; C6-C12-O14-H31 178°	2.48
3	C1-C2-N4-C5 -119°; C5-C6-O7-C8 -61°; C6-O7-C8-F9 -160°; C5-C6-C12-O13 -3°; C6-C12-O14-H31 179°	3.71
4	C1-C2-N4-C5 114°; C5-C6-O7-C8 -63°; C6-O7-C8-F9 -157°; C5-C6-C12-O13 177°; C6-C12-O14-H31 -179°	4.03
5	C1-C2-N4-C5 -61°; C5-C6-O7-C8 -58°; C6-O7-C8-F9 -43°; C5-C6-C12-O13 176°; C6-C12-O14-H31 -174°	5.45

### CC(C)N1C[C@H](S)[C@H]([Si](C)(C)C)C1

conformer	shape	relative energy (kcal/mol)
1	C1-C2-N4-C5 175°; C5-C6-S7-H24 -47°; C6-C8-Si9-C10 162°	0.00
2	C1-C2-N4-C5 176°; C5-C6-S7-H24 -56°; C6-C8-Si9-C10 -68°	1.06
3	C1-C2-N4-C5 -66°; C5-C6-S7-H24 -47°; C6-C8-Si9-C10 44°	1.41
4	C1-C2-N4-C5 177°; C5-C6-S7-H24 59°; C6-C8-Si9-C10 -72°	1.74
5	C1-C2-N4-C5 -63°; C5-C6-S7-H24 -55°; C6-C8-Si9-C10 160°	2.46